Electron affinities of radicals, computed (isolated molecules, 298.15 K, from a machine-learned potential, ±0.5 kcal/mol)

{"radical": "[CH2]C(=O)NC1CSCS1", "anion": "[CH2-]C(=O)NC1CSCS1", "electron_affinity_kcal_per_mol": 42.6}
{"radical": "[CH2]C(=O)CC(=N)C=C", "anion": "C=CC(=N)CC([CH2-])=O", "electron_affinity_kcal_per_mol": 49.1}
{"radical": "C=CC(=N)[CH]C(C)=O", "anion": "C=CC(=N)[CH-]C(C)=O", "electron_affinity_kcal_per_mol": 53.0}
{"radical": "CC(=O)[N]C1CSCS1", "anion": "CC(=O)[N-]C1CSCS1", "electron_affinity_kcal_per_mol": 71.3}